# Bond dissociation enthalpy by substituent, calculated (isolated molecules, 298.15 K, ±0.02 eV)

substituent     molecule                 product                           bond dissociation enthalpy (eV)
phenoxy         c1ccc(OCOCOCc2cccs2)cc1  [CH](OCOc1ccccc1)OCc1cccs1 + [H]  4.158
H               COCOCc1cccs1             CO[CH]OCc1cccs1 + [H]             4.234
chloromethyl    ClCCOCOCc1cccs1          ClCCO[CH]OCc1cccs1 + [H]          4.272
methylsulfinyl  CS(=O)COCOCc1cccs1       CS(=O)CO[CH]OCc1cccs1 + [H]       4.280
acetoxy         CC(=O)OCOCOCc1cccs1      CC(=O)OCO[CH]OCc1cccs1 + [H]      4.309